Geometry, computed (isolated molecules, Å, at the energy minimum)

C=C[C@H]1C=C[C@H]([C@@H]2CO2)C=C1, C10H12O:

23
C=C[C@H]1C=C[C@H]([C@@H]2CO2)C=C1 C10H12O
C 0.5659 3.3001 -1.8236
C 0.1599 -1.5313 0.6343
H 1.6106 -0.4271 1.8788
H 0.8909 -2.2825 0.3145
C -0.5984 -2.1207 1.7969
C -0.9801 -0.0328 -1.0197
C 0.6913 0.9165 0.5642
H 0.4041 -3.9696 1.9065
H 1.2311 1.2362 -2.1669
C -0.2689 1.2017 -0.5518
C -0.3663 -3.3264 2.3120
C 0.8963 -0.2975 1.0747
H -1.3205 -2.0940 -0.9035
O -0.3496 2.5615 -2.6401
H 1.2528 1.7594 0.9507
H 0.0992 3.9208 -1.0682
C -0.7748 -1.2460 -0.5076
H -0.9373 -3.7006 3.1492
H -1.6793 0.0977 -1.8366
H -1.0114 1.9353 -0.2166
H -1.3750 -1.4894 2.2161
C 0.4614 1.8481 -1.7067
H 1.3981 3.7406 -2.3564

Rotational constants (GHz): 3.753, 0.541, 0.495

C#C[C@@H]1CC[C@@H](N(CN)C(N)=O)[C@@H]1OCC1CC1, C13H21N3O2:

39
C#C[C@@H]1CC[C@@H](N(CN)C(N)=O)[C@@H]1OCC1CC1 C13H21N3O2
N -1.3592 -1.4743 -0.5559
C 0.5334 0.8739 3.7340
C 1.7289 2.2369 -1.3897
C -0.8168 -0.2717 -1.1596
H -1.4671 0.5581 -0.8770
C -0.6965 -0.2423 -2.6805
C -1.1966 -2.7583 -1.1961
H 2.6298 0.1549 3.8783
H -3.1096 -3.1419 -1.6829
C -2.2518 -1.4362 0.4896
C 0.5833 0.0874 -0.6557
H -2.8876 -0.3119 1.9960
C 0.1295 1.0230 -2.8874
H -0.4859 1.9037 -2.7019
H 2.3650 1.8098 4.5857
C 1.3573 1.4796 2.6344
C 2.1274 3.3290 -1.0696
C 2.0171 1.0438 3.9107
H 2.4781 4.2907 -0.7880
H 2.0661 0.3614 -2.2090
H 2.4663 1.0576 0.8533
O 0.4413 0.7492 0.5792
H -0.2311 -2.7729 -1.7008
N -2.2429 -2.9880 -2.1854
C 1.6005 0.6767 1.4010
H -1.4804 0.3021 1.2449
H 1.2529 2.5431 2.4722
H 0.5523 1.1143 -3.8854
H -1.1821 -3.5055 -0.4029
C 1.2289 0.9328 -1.8038
H 1.1619 -0.8315 -0.5070
H -0.1201 1.5240 4.2945
H -2.0460 -3.8372 -2.7007
H 1.7886 -0.3719 1.6646
O -2.9434 -2.4026 0.7813
H -0.1549 -1.1135 -3.0517
H 0.1590 -0.1276 3.5775
N -2.3297 -0.2393 1.1637
H -1.6659 -0.2254 -3.1699

Rotational constants (GHz): 0.508, 0.327, 0.219